## Conformers (computed, isolated molecules, atoms numbered as in the SMILES, hydrogens last, ±0.1 kcal/mol)

### NC(=O)C#CCS

| conformer | shape | relative energy (kcal/mol) |
| --- | --- | --- |
| 1 | H8-N1-C2-O3 3°; C5-C6-S7-H12 -61° | 0.00 |
| 2 | H8-N1-C2-O3 -178°; C5-C6-S7-H12 180° | 0.77 |

### NC(=O)C#CCc1ccco1

| conformer | shape | relative energy (kcal/mol) |
| --- | --- | --- |
| 1 | H12-N1-C2-O3 2°; C5-C6-C7-C8 -2° | 0.00 |
| 2 | H12-N1-C2-O3 3°; C5-C6-C7-C8 115° | 0.70 |
| 3 | H12-N1-C2-O3 -173°; C5-C6-C7-C8 -114° | 0.87 |
| 4 | H12-N1-C2-O3 -4°; C5-C6-C7-C8 -70° | 1.78 |

### NC(=O)CC#CC(F)F

| conformer | shape | relative energy (kcal/mol) |
| --- | --- | --- |
| 1 | H10-N1-C2-O3 -180°; N1-C2-C4-C5 2° | 0.00 |
| 2 | H10-N1-C2-O3 1°; N1-C2-C4-C5 0° | 0.02 |
| 3 | H10-N1-C2-O3 -2°; N1-C2-C4-C5 -163° | 3.04 |
| 4 | H10-N1-C2-O3 -6°; N1-C2-C4-C5 -118° | 3.14 |

### NC(=O)CC#COC(F)(F)F

| conformer | shape | relative energy (kcal/mol) |
| --- | --- | --- |
| 1 | H12-N1-C2-O3 -179°; N1-C2-C4-C5 1°; C6-O7-C8-F9 179° | 0.00 |
| 2 | H12-N1-C2-O3 0°; N1-C2-C4-C5 1°; C6-O7-C8-F9 179° | 0.00 |
| 3 | H12-N1-C2-O3 -179°; N1-C2-C4-C5 -3°; C6-O7-C8-F9 -62° | 0.03 |

### NC(=O)CC#Cc1ccco1

| conformer | shape | relative energy (kcal/mol) |
| --- | --- | --- |
| 1 | H12-N1-C2-O3 -179°; N1-C2-C4-C5 1° | 0.00 |
| 2 | H12-N1-C2-O3 180°; N1-C2-C4-C5 -1° | 0.00 |
| 3 | H12-N1-C2-O3 180°; N1-C2-C4-C5 -2° | 0.04 |

### NCC#CB(O)O

| conformer | shape | relative energy (kcal/mol) |
| --- | --- | --- |
| 1 | H8-N1-C2-C3 59°; C4-B5-O6-H12 -180°; C4-B5-O7-H13 0° | 0.00 |
| 2 | H8-N1-C2-C3 58°; C4-B5-O6-H12 0°; C4-B5-O7-H13 -180° | 0.26 |
| 3 | H8-N1-C2-C3 58°; C4-B5-O6-H12 0°; C4-B5-O7-H13 0° | 0.76 |